Calculated proton affinities (gas phase, 298.15 K, machine-learned potential, ±0.5 kcal/mol)

CS(=O)(=O)C=CC1CC1:

ion formed: atom; proton affinity (kcal/mol)
CS(=O)(=[OH+])C=CC1CC1: O; 198.3

CC(=O)CC1C=CC2=CC=CC21:

CC(=[OH+])CC1C=CC2=CC=CC21: O; 206.5

N#CC(O)CCCl:

[NH+]#CC(O)CCCl: N; 187.0
N#CC([OH2+])CCCl: O; 178.3

CC(C)(C)CP(=O)(O)O:

CC(C)(C)CP(O)(O)=[OH+]: O; 209.0
CC(C)(C)CP(=O)(O)[OH2+]: O; 176.6

O=C(CF)c1cccc(S)c1:

[OH+]=C(CF)c1cccc(S)c1: O; 202.9
O=C(CF)c1cccc([SH2+])c1: S; 185.8

CCCC(=O)N(C)Cc1ccco1:

CCCC(=[OH+])N(C)Cc1ccco1: O; 223.2